**Deprotonation enthalpies (calculated, gas phase, 298.15 K, ±2 kJ/mol)**

COC(=O)c1nccc(N)n1:

| ion formed | atom | deprotonation enthalpy (kJ/mol) |
| --- | --- | --- |
| COC(=O)c1nccc([NH-])n1 | N | 1454.1 |

COC(=O)c1nccc(OC(C)=O)n1:

| ion formed | atom | deprotonation enthalpy (kJ/mol) |
| --- | --- | --- |
| [CH2-]C(=O)Oc1ccnc(C(=O)OC)n1 | C | 1459.0 |